Enthalpies of isomers, calculated (gas phase, 298.15 K, ±0.2 kcal/mol):

C9H14NOP

| isomer | relative enthalpy (kcal/mol) |
| --- | --- |
| C=C[C@H](CC#N)O/C=C\P(C)C | 1.5 |
| C=C[C@H](CC#N)O/C=C/P(C)C | 0.0 |

C15H26BrF2NOS2

| isomer | relative enthalpy (kcal/mol) |
| --- | --- |
| CS[C@H]1O[C@H]2CSCCCC[C@]2(N(C)C)[C@H](Br)C[C@@H]1C(F)F | 0.0 |
| CS[C@H]1O[C@H]2CSCCCC[C@]2(N(C)C)[C@H](Br)C[C@H]1C(F)F | 2.9 |
| CS[C@H]1O[C@H]2CSCCCC[C@]2(N(C)C)[C@@H](Br)C[C@@H]1C(F)F | 3.5 |
| CS[C@H]1O[C@@H]2CSCCCC[C@]2(N(C)C)[C@H](Br)C[C@H]1C(F)F | 6.6 |

C5H8O4

| isomer | relative enthalpy (kcal/mol) |
| --- | --- |
| COC[C@H]1O[C@@H]1C(=O)O | 0.0 |
| COC[C@H]1O[C@H]1C(=O)O | 0.8 |